Distorted molecules: calculated positions (Å), relaxed positions (Å), forces (eV/Å, ±0.009) and work on the way back, half of force times distance (eV); atoms in the order of the SMILES, hydrogens last

# O=CN(CCO)Cc1ccc(Cl)cc1

atom	x (Å)	y (Å)	z (Å)	x0 (Å)	y0 (Å)	z0 (Å)	Fx (eV/Å)	Fy (eV/Å)	Fz (eV/Å)	work (eV)
O1	-2.530	0.839	-1.856	-2.622	0.756	-1.815	-2.312	-1.514	-0.651	0.156
C2	-1.423	1.215	-2.063	-1.517	1.241	-1.970	0.098	1.272	4.218	0.208
N3	-0.653	1.531	-0.929	-0.631	1.481	-0.973	4.869	1.338	-5.956	0.151
C4	0.744	2.003	-1.100	0.691	2.002	-1.252	-2.132	-3.028	-8.439	0.699
C5	1.858	0.998	-1.058	1.803	0.995	-0.989	-0.107	0.438	6.036	0.211
O6	1.690	-0.152	-1.726	1.646	-0.176	-1.760	-3.157	-3.402	0.054	0.109
C7	-0.961	1.218	0.298	-1.018	1.190	0.398	-1.493	-3.085	6.430	0.407
C8	-0.519	-0.230	0.886	-0.607	-0.184	0.871	-0.174	-0.288	-1.043	0.009
C9	-0.899	-1.418	0.212	-0.982	-1.318	0.147	-4.100	10.070	-6.144	0.873
C10	-0.673	-2.609	0.552	-0.602	-2.586	0.570	2.978	-6.530	2.625	0.054
C11	0.201	-2.728	1.618	0.149	-2.719	1.732	-0.695	-1.286	3.278	0.199
Cl12	0.625	-4.368	2.327	0.625	-4.296	2.262	-0.376	1.552	-0.971	0.087
C13	0.413	-1.614	2.502	0.523	-1.608	2.473	3.620	-9.484	2.010	0.142
C14	0.194	-0.463	2.078	0.141	-0.345	2.034	-2.409	9.298	-2.979	0.678
H15	-1.095	1.568	-2.978	-1.131	1.533	-2.957	1.313	0.429	-1.925	-0.051
H16	0.937	2.864	-0.673	0.865	2.900	-0.653	0.823	4.016	2.811	0.071
H17	0.686	2.309	-2.304	0.716	2.286	-2.303	0.399	-0.392	2.631	0.012
H18	1.823	0.774	0.241	1.861	0.758	0.076	0.875	0.341	-3.159	0.275
H19	2.841	1.426	-1.303	2.751	1.441	-1.283	-0.506	-0.004	0.113	0.024
H20	0.869	-0.705	-1.307	0.962	-0.712	-1.349	2.872	2.086	-1.387	0.155
H21	-0.584	1.952	1.029	-0.577	1.950	1.045	-0.145	-0.107	-0.258	-0.002
H22	-2.030	1.199	0.333	-2.103	1.284	0.443	-0.873	-0.021	0.573	0.062
H23	-1.538	-1.147	-0.840	-1.591	-1.206	-0.741	1.534	-1.100	2.968	0.139
H24	-1.014	-3.466	0.047	-0.893	-3.466	0.015	-0.287	-0.795	-0.636	-0.007
H25	1.034	-1.814	3.397	1.107	-1.731	3.373	-0.674	0.146	-0.536	-0.012
H26	0.489	0.422	2.624	0.436	0.526	2.606	0.061	0.049	0.337	-0.002

Sum of the work: 4.646 eV. Energy above the relaxed shape: 4.748 eV

# C#CCC#C[SiH3]

atom	x (Å)	y (Å)	z (Å)	x0 (Å)	y0 (Å)	z0 (Å)	Fx (eV/Å)	Fy (eV/Å)	Fz (eV/Å)	work (eV)
C1	2.938	1.341	-0.713	2.951	1.321	-0.735	0.276	-0.147	0.048	0.003
C2	1.810	1.015	-1.043	1.849	0.998	-1.094	1.120	0.002	-0.138	0.025
C3	0.480	0.598	-1.547	0.508	0.612	-1.538	0.250	-0.435	-0.398	-0.001
C4	-0.343	0.068	-0.441	-0.293	0.016	-0.467	-0.074	-0.506	-0.327	0.016
C5	-1.027	-0.448	0.425	-0.961	-0.477	0.417	1.602	1.044	-1.915	0.045
Si6	-1.907	-1.210	1.706	-1.941	-1.215	1.759	-1.265	-1.552	1.498	0.065
H7	3.986	1.569	-0.422	3.922	1.603	-0.412	-1.678	-0.263	-0.393	0.047
H8	0.566	-0.149	-2.433	0.591	-0.101	-2.361	-0.101	1.171	1.654	0.086
H9	-0.012	1.498	-1.920	-0.009	1.488	-1.930	-0.066	-0.086	-0.210	0.001
H10	-2.550	-0.195	2.487	-2.574	-0.148	2.551	-0.316	0.624	0.539	0.036
H11	-2.989	-2.077	1.198	-2.983	-2.082	1.185	0.074	-0.002	-0.182	0.001
H12	-1.099	-2.058	2.610	-1.059	-2.015	2.626	0.179	0.152	-0.178	0.005

Sum of the work: 0.330 eV. Energy above the relaxed shape: 0.329 eV